**Vibrations (calculated, isolated molecules, harmonic)**

NS(=O)(=O)c1cccc(CN[C@H]2CC[C@@H]2CCO)c1, C13H20N2O3S:

Vibrational wavenumbers, cm⁻¹: 30, 38, 66, 88, 108, 110, 123, 135, 162, 170, 192, 204, 256, 285, 304, 310, 329, 348, 370, 397, 414, 458, 482, 499, 505, 540, 555, 570, 596, 604, 624, 646, 673, 710, 732, 783, 799, 809, 852, 886, 910, 917, 942, 950, 955, 960, 974, 1005, 1005, 1013, 1016, 1077, 1087, 1103, 1111, 1127, 1132, 1141, 1152, 1182, 1184, 1195, 1218, 1226, 1252, 1256, 1260, 1265, 1269, 1284, 1306, 1323, 1336, 1350, 1354, 1369, 1400, 1408, 1411, 1462, 1476, 1485, 1489, 1496, 1511, 1520, 1522, 1528, 1609, 1628, 1651, 2994, 3013, 3019, 3036, 3047, 3049, 3052, 3061, 3071, 3072, 3117, 3132, 3170, 3180, 3200, 3219, 3493, 3558, 3635, 3701
Zero-point energy: 864 kJ/mol
Entropy at 298.15 K (vibrations below 60 cm^-1 counted as 60): 573.4 J/(mol K)
Rotational constants (GHz): 0.519, 0.246, 0.181

CC(=O)Nc1cccc(NC(=O)CCl)c1, C10H11ClN2O2:

Vibrational wavenumbers, cm⁻¹: 23, 33, 43, 66, 78, 83, 88, 145, 195, 251, 259, 316, 341, 372, 434, 458, 487, 535, 544, 557, 609, 624, 649, 661, 694, 702, 794, 796, 823, 897, 907, 928, 937, 980, 996, 1006, 1013, 1044, 1058, 1118, 1187, 1203, 1206, 1259, 1279, 1285, 1291, 1339, 1366, 1404, 1452, 1461, 1480, 1497, 1521, 1578, 1595, 1655, 1663, 1744, 1765, 3053, 3110, 3127, 3170, 3174, 3177, 3202, 3226, 3263, 3596, 3633
Zero-point energy: 529 kJ/mol
Entropy at 298.15 K (vibrations below 60 cm^-1 counted as 60): 521.3 J/(mol K)
Rotational constants (GHz): 1.356, 0.210, 0.182